Vibrations, computed (gas phase, harmonic)

N[C@@H](C=O)CC1CCC1, C7H13NO

Vibrational wavenumbers, cm⁻¹: 54, 63, 86, 129, 174, 178, 280, 316, 341, 422, 460, 628, 730, 767, 793, 840, 862, 910, 920, 938, 962, 978, 1001, 1011, 1060, 1105, 1141, 1180, 1204, 1212, 1253, 1259, 1264, 1271, 1287, 1301, 1330, 1354, 1395, 1407, 1418, 1481, 1485, 1491, 1518, 1671, 1781, 2912, 3008, 3015, 3041, 3051, 3054, 3069, 3086, 3112, 3116, 3132, 3493, 3570
Zero-point energy: 122.0 kcal/mol
Entropy at 298.15 K (vibrations below 60 cm^-1 counted as 60): 413.0 J/(mol K)
Rotational constants (GHz): 4.329, 0.728, 0.708

N[C@@H](C=O)CCCl, C4H8ClNO

Vibrational wavenumbers, cm⁻¹: 55, 83, 131, 139, 228, 294, 318, 427, 464, 688, 717, 806, 871, 890, 968, 993, 1022, 1084, 1156, 1171, 1226, 1279, 1309, 1345, 1391, 1408, 1424, 1473, 1488, 1675, 1781, 2930, 3030, 3048, 3086, 3105, 3170, 3497, 3584
Zero-point energy: 76.8 kcal/mol
Entropy at 298.15 K (vibrations below 60 cm^-1 counted as 60): 380.9 J/(mol K)
Rotational constants (GHz): 4.950, 0.978, 0.942

N[C@@H](C=O)CO, C3H7NO2

Vibrational wavenumbers, cm⁻¹: 107, 145, 248, 275, 299, 375, 554, 644, 669, 824, 888, 927, 963, 1041, 1099, 1156, 1214, 1226, 1311, 1371, 1406, 1422, 1439, 1518, 1640, 1786, 2957, 2974, 3018, 3088, 3512, 3615, 3749
Zero-point energy: 67.8 kcal/mol
Entropy at 298.15 K (vibrations below 60 cm^-1 counted as 60): 335.0 J/(mol K)
Rotational constants (GHz): 5.461, 2.750, 2.366

N[C@@H](C=O)COc1ccccc1, C9H11NO2

Vibrational wavenumbers, cm⁻¹: 41, 45, 75, 134, 149, 210, 223, 242, 281, 385, 419, 421, 514, 518, 622, 649, 680, 702, 765, 826, 831, 838, 899, 937, 959, 962, 979, 998, 1015, 1046, 1073, 1103, 1105, 1168, 1174, 1195, 1236, 1279, 1284, 1331, 1352, 1360, 1379, 1416, 1427, 1492, 1512, 1536, 1639, 1652, 1673, 1790, 2917, 3006, 3022, 3080, 3186, 3193, 3205, 3212, 3220, 3498, 3574
Zero-point energy: 118.2 kcal/mol
Entropy at 298.15 K (vibrations below 60 cm^-1 counted as 60): 442.3 J/(mol K)
Rotational constants (GHz): 2.426, 0.442, 0.411

N[C@@H](CBr)B(O)O, C2H7BBrNO2

Vibrational wavenumbers, cm⁻¹: 67, 78, 163, 205, 299, 309, 406, 434, 484, 559, 606, 667, 743, 778, 882, 910, 1015, 1026, 1076, 1094, 1117, 1206, 1243, 1287, 1366, 1433, 1458, 1480, 1663, 3005, 3093, 3167, 3483, 3573, 3747, 3861
Zero-point energy: 68.6 kcal/mol
Entropy at 298.15 K (vibrations below 60 cm^-1 counted as 60): 381.5 J/(mol K)
Rotational constants (GHz): 2.615, 1.046, 0.922

N[C@@H](CBr)Oc1ccccc1, C8H10BrNO

Vibrational wavenumbers, cm⁻¹: 41, 63, 69, 159, 181, 233, 316, 346, 390, 420, 491, 513, 549, 609, 623, 689, 706, 764, 818, 837, 842, 903, 910, 939, 980, 998, 1013, 1029, 1049, 1102, 1151, 1171, 1176, 1200, 1251, 1274, 1305, 1329, 1360, 1374, 1440, 1468, 1492, 1533, 1635, 1652, 1669, 3037, 3120, 3184, 3190, 3194, 3203, 3208, 3214, 3515, 3607
Zero-point energy: 106.6 kcal/mol
Entropy at 298.15 K (vibrations below 60 cm^-1 counted as 60): 431.6 J/(mol K)
Rotational constants (GHz): 2.325, 0.332, 0.305